Calculated acidities of OC(=Cc1cccs1)CCF (isolated molecules, 298.15 K, machine-learned potential, ±0.02 eV)

ion formed	atom	deprotonation enthalpy (eV)
[O-]C(=Cc1cccs1)CCF	O	14.522